## Calculated conformers of O=C[C@H](/C=C/C(F)F)[N+](=O)[O-] (isolated molecules, atoms numbered as in the SMILES, hydrogens last, ±0.004 eV)

conformer	shape	energy above the lowest (eV)
1	O1-C2-C3-C4 -96°; C2-C3-C4-C5 110°; C4-C5-C6-F7 -121°; C2-C3-N9-O10 -117°	0.000
2	O1-C2-C3-C4 -51°; C2-C3-C4-C5 -129°; C4-C5-C6-F7 125°; C2-C3-N9-O10 -137°	0.021
3	O1-C2-C3-C4 -90°; C2-C3-C4-C5 44°; C4-C5-C6-F7 -119°; C2-C3-N9-O10 71°	0.041
4	O1-C2-C3-C4 -90°; C2-C3-C4-C5 37°; C4-C5-C6-F7 -121°; C2-C3-N9-O10 75°	0.043
5	O1-C2-C3-C4 118°; C2-C3-C4-C5 -43°; C4-C5-C6-F7 5°; C2-C3-N9-O10 -96°	0.109

16
O=C[C@H](/C=C/C(F)F)[N+](=O)[O-] conformer 1, 0.000 eV
O -1.53 1.77 -1.83
C -1.67 0.67 -1.36
C -1.17 0.35 0.05
C 0.18 -0.29 -0.02
C 1.28 0.34 0.39
C 2.63 -0.29 0.28
F 3.19 -0.40 1.51
F 3.44 0.50 -0.46
N -2.14 -0.60 0.68
O -2.73 -0.23 1.67
O -2.27 -1.69 0.13
H -2.13 -0.17 -1.90
H -1.17 1.25 0.65
H 0.23 -1.28 -0.45
H 1.26 1.33 0.83
H 2.61 -1.28 -0.18

16
O=C[C@H](/C=C/C(F)F)[N+](=O)[O-] conformer 2, 0.021 eV
O 0.64 2.77 1.05
C 0.24 1.78 1.60
C 0.63 0.39 1.10
C 0.38 0.26 -0.37
C -0.30 -0.73 -0.94
C -0.53 -0.80 -2.42
F -0.08 -1.99 -2.88
F 0.16 0.17 -3.07
N -0.11 -0.65 1.87
O 0.51 -1.63 2.24
O -1.30 -0.44 2.05
H -0.40 1.82 2.50
H 1.69 0.23 1.32
H 0.80 1.06 -0.96
H -0.75 -1.53 -0.38
H -1.58 -0.71 -2.70

16
O=C[C@H](/C=C/C(F)F)[N+](=O)[O-] conformer 3, 0.041 eV
O -0.76 1.46 2.14
C -0.92 0.33 1.76
C 0.23 -0.48 1.18
C 0.32 -0.29 -0.31
C 0.21 0.90 -0.89
C 0.35 1.05 -2.37
F 1.40 1.86 -2.65
F -0.76 1.64 -2.88
N -0.03 -1.92 1.49
O -0.94 -2.45 0.86
O 0.64 -2.45 2.36
H -1.90 -0.17 1.76
H 1.16 -0.22 1.69
H 0.50 -1.18 -0.90
H 0.02 1.81 -0.34
H 0.50 0.10 -2.89

16
O=C[C@H](/C=C/C(F)F)[N+](=O)[O-] conformer 4, 0.043 eV
O -2.31 -1.39 -0.00
C -1.55 -0.97 -0.82
C -0.04 -1.12 -0.66
C 0.54 0.04 0.09
C -0.08 0.65 1.09
C 0.58 1.77 1.83
F 0.69 1.45 3.14
F -0.20 2.88 1.76
N 0.55 -1.18 -2.04
O 0.60 -0.12 -2.65
O 0.87 -2.27 -2.47
H -1.87 -0.41 -1.71
H 0.18 -2.08 -0.20
H 1.53 0.36 -0.22
H -1.06 0.37 1.43
H 1.57 2.02 1.45